# Vibrations of NC(=O)C/C=N/CC(N)=O, C5H9N3O2, calculated (isolated molecules, harmonic)

Harmonic vibrations (cm^-1): 40, 68, 74, 100, 114, 230, 276, 322, 330, 374, 452, 464, 512, 527, 575, 603, 630, 702, 738, 831, 876, 921, 995, 1010, 1090, 1102, 1121, 1125, 1227, 1249, 1296, 1310, 1378, 1408, 1420, 1464, 1486, 1632, 1659, 1721, 1757, 1767, 2988, 3016, 3076, 3097, 3136, 3513, 3610, 3694, 3751
Zero-point energy: 399.9 kJ/mol
Entropy at 298.15 K (vibrations below 60 cm^-1 counted as 60): 430.9 J/(mol K)
Rotational constants (GHz): 3.178, 0.671, 0.567